Distorted molecules: calculated positions (bohr) and forces (hartree/bohr, ±0.00018); atoms in the order of the SMILES, hydrogens last

# O=CC[C@H](CC(F)(F)F)c1ccc([N+](=O)[O-])cc1

Energy above the relaxed shape: 0.0433 hartree

atom x y z Fx Fy Fz
O1 7.369 1.940 0.964 0.0859 0.3630 -0.0257
C2 6.909 -0.009 1.102 -0.0781 -0.3345 0.0238
C3 4.280 -1.061 0.819 -0.0097 -0.0128 -0.0005
C4 2.236 0.941 0.418 0.0007 -0.0011 0.0006
C5 1.820 2.420 2.872 0.0003 0.0004 -0.0008
C6 0.125 4.687 2.583 -0.0005 0.0003 0.0000
F7 -2.270 4.056 2.071 0.0002 0.0000 0.0001
F8 0.092 6.053 4.711 0.0000 0.0002 0.0001
F9 0.903 6.215 0.721 0.0001 -0.0002 0.0001
C10 -0.152 -0.270 -0.576 0.0004 0.0006 -0.0001
C11 -1.423 -2.107 0.828 -0.0004 -0.0002 0.0001
C12 -3.599 -3.240 -0.090 -0.0003 -0.0002 0.0003
C13 -4.490 -2.508 -2.443 0.0004 0.0003 -0.0005
N14 -6.788 -3.703 -3.434 -0.0001 -0.0003 0.0004
O15 -7.816 -5.296 -2.115 -0.0001 0.0001 -0.0002
O16 -7.530 -3.037 -5.516 0.0000 0.0001 -0.0001
C17 -3.280 -0.694 -3.889 -0.0001 -0.0005 0.0005
C18 -1.103 0.416 -2.933 -0.0004 0.0001 -0.0002
H19 8.398 -1.429 1.445 0.0028 -0.0155 0.0020
H20 4.332 -2.368 -0.784 -0.0005 0.0000 0.0004
H21 3.884 -2.240 2.471 -0.0008 -0.0003 -0.0001
H22 2.935 2.265 -0.999 -0.0003 0.0003 -0.0003
H23 0.992 1.226 4.332 0.0002 -0.0002 0.0001
H24 3.625 3.132 3.554 -0.0003 0.0000 0.0004
H25 -0.722 -2.666 2.665 0.0001 0.0001 -0.0001
H26 -4.606 -4.660 0.972 0.0003 0.0003 -0.0002
H27 -4.042 -0.179 -5.707 -0.0001 0.0002 -0.0004
H28 -0.143 1.851 -4.029 0.0001 0.0000 0.0001

Bond to hydrogen, length, relaxed length, force on H away from its neighbour:
C2–H19 2.086 2.086 0.0129
C3–H20 2.069 2.069 -0.0003
C3–H21 2.068 2.068 0.0002
C4–H22 2.061 2.061 0.0003
C5–H23 2.060 2.060 0.0001
C5–H24 2.057 2.057 -0.0001
C11–H25 2.044 2.044 -0.0001
C12–H26 2.039 2.039 -0.0005
C17–H27 2.037 2.037 0.0004
C18–H28 2.045 2.045 0.0000

# [SiH3]CCBr

Energy above the relaxed shape: 0.0634 hartree

atom x y z Fx Fy Fz
Si1 2.415 -0.299 -1.804 -0.0436 0.1027 0.0154
C2 0.053 1.180 0.957 -0.0049 -0.1023 -0.1029
C3 -2.151 -0.744 0.916 0.0920 -0.0152 0.1536
Br4 -4.451 0.644 3.609 -0.0036 -0.0102 -0.0062
H5 3.190 -2.465 -0.892 0.0268 -0.0773 0.0248
H6 4.449 1.475 -2.285 0.0116 0.0031 0.0020
H7 1.063 -0.257 -4.133 -0.0129 -0.0098 -0.0162
H8 -0.698 2.813 0.365 -0.0203 0.0660 -0.0211
H9 1.058 1.340 2.539 0.0324 0.0013 0.0690
H10 -1.557 -2.779 1.664 -0.0136 0.0452 -0.0166
H11 -3.178 -0.903 -0.568 -0.0640 -0.0035 -0.1018

Bond to hydrogen, length, relaxed length, force on H away from its neighbour:
Si1–H5 2.475 2.791 0.0852
Si1–H6 2.741 2.786 0.0103
Si1–H7 2.693 2.791 0.0203
C2–H8 1.892 2.063 0.0716
C2–H9 1.881 2.063 0.0755
C3–H10 2.248 2.050 -0.0500
C3–H11 1.812 2.052 0.1200